Electron affinities of radicals, computed (isolated molecules, 298.15 K, ±2 kJ/mol)

| radical | anion | electron affinity (kJ/mol) |
| --- | --- | --- |
| COCC([O])CC(C)C | COCC([O-])CC(C)C | 205.8 |